**Isomers (computed, gas phase, 298.15 K, ±0.012 eV)**

C12H18N4O

isomer	enthalpy above the lowest of these (eV)
C=C[C@H]1CCC[C@@H](C(=O)Cc2nn[nH]n2)CC1	0.000
C=C[C@H]1CCC[C@H](C(=O)Cc2nn[nH]n2)CC1	0.001

C14H14N2O2

isomer	enthalpy above the lowest of these (eV)
C=C[C@H](C[C@@H](C=C)[N+](=O)[O-])c1ccc(C#N)cc1	0.000
C=C[C@@H](C[C@@H](C=C)[N+](=O)[O-])c1ccc(C#N)cc1	0.024

C7H11NS

isomer	enthalpy above the lowest of these (eV)
C#CC/C=C/N(C)CS	0.000
C#CC/C=C\N(C)CS	0.153